Vibrations, calculated (isolated molecules, harmonic):

O=C[C@H]1CN[C@H](F)C1, C5H8FNO

Vibrational wavenumbers, cm⁻¹: 53, 85, 177, 240, 368, 420, 475, 627, 662, 737, 818, 836, 860, 937, 951, 986, 998, 1027, 1098, 1133, 1169, 1220, 1227, 1243, 1307, 1326, 1364, 1370, 1403, 1426, 1465, 1491, 1532, 1786, 2915, 3028, 3065, 3086, 3092, 3129, 3149, 3578
Zero-point energy: 82.7 kcal/mol
Entropy at 298.15 K (vibrations below 60 cm^-1 counted as 60): 359.4 J/(mol K)
Rotational constants (GHz): 4.360, 1.425, 1.284

O=C[C@H]1CN[C@@H](F)C1, C5H8FNO

Vibrational wavenumbers, cm⁻¹: 36, 79, 171, 314, 344, 387, 446, 464, 664, 775, 790, 862, 894, 943, 967, 986, 1018, 1036, 1106, 1135, 1172, 1220, 1241, 1282, 1300, 1336, 1339, 1362, 1417, 1420, 1469, 1487, 1531, 1782, 2920, 3006, 3085, 3108, 3122, 3129, 3140, 3576
Zero-point energy: 82.7 kcal/mol
Entropy at 298.15 K (vibrations below 60 cm^-1 counted as 60): 361.2 J/(mol K)
Rotational constants (GHz): 3.801, 1.452, 1.312

C=CC/C=C(/c1ccncc1)C1CC1, C13H15N

Vibrational wavenumbers, cm⁻¹: 41, 58, 67, 76, 105, 129, 174, 216, 247, 316, 344, 347, 388, 425, 496, 546, 597, 618, 647, 677, 724, 756, 799, 828, 834, 882, 885, 892, 929, 935, 942, 974, 981, 999, 1003, 1010, 1025, 1061, 1068, 1089, 1092, 1111, 1114, 1134, 1147, 1205, 1223, 1230, 1245, 1253, 1300, 1324, 1332, 1353, 1366, 1424, 1445, 1451, 1475, 1480, 1515, 1531, 1595, 1643, 1688, 1693, 3026, 3081, 3137, 3141, 3144, 3147, 3150, 3156, 3169, 3171, 3196, 3203, 3228, 3238, 3241
Zero-point energy: 154.3 kcal/mol
Entropy at 298.15 K (vibrations below 60 cm^-1 counted as 60): 480.3 J/(mol K)
Rotational constants (GHz): 1.186, 0.438, 0.358

C=CC/C=C(\c1ccncc1)C1CC1, C13H15N

Vibrational wavenumbers, cm⁻¹: 35, 49, 60, 75, 100, 129, 169, 204, 251, 306, 338, 368, 386, 454, 504, 539, 574, 628, 645, 679, 732, 765, 794, 827, 841, 866, 893, 894, 926, 933, 941, 964, 984, 1005, 1008, 1024, 1027, 1052, 1070, 1083, 1093, 1104, 1118, 1130, 1152, 1201, 1214, 1232, 1244, 1248, 1280, 1324, 1348, 1357, 1382, 1422, 1441, 1449, 1472, 1482, 1515, 1531, 1592, 1644, 1688, 1707, 3024, 3068, 3143, 3143, 3146, 3152, 3155, 3157, 3170, 3172, 3193, 3196, 3231, 3238, 3244
Zero-point energy: 154.3 kcal/mol
Entropy at 298.15 K (vibrations below 60 cm^-1 counted as 60): 481.8 J/(mol K)
Rotational constants (GHz): 0.816, 0.578, 0.397

CC(=O)Nc1cc(C)n(/C=N/O)c1, C8H11N3O2

Vibrational wavenumbers, cm⁻¹: 48, 56, 68, 89, 98, 134, 173, 178, 219, 266, 310, 326, 347, 362, 405, 430, 463, 524, 572, 614, 619, 656, 671, 758, 773, 791, 902, 938, 961, 992, 1000, 1012, 1037, 1057, 1065, 1160, 1187, 1219, 1275, 1296, 1364, 1404, 1407, 1420, 1424, 1479, 1492, 1493, 1498, 1510, 1560, 1599, 1651, 1713, 1755, 3036, 3054, 3096, 3130, 3139, 3162, 3180, 3240, 3330, 3658, 3850
Zero-point energy: 119.6 kcal/mol
Entropy at 298.15 K (vibrations below 60 cm^-1 counted as 60): 489.2 J/(mol K)
Rotational constants (GHz): 1.321, 0.433, 0.328

CC(=O)Nc1cc(C)n(/C=N\O)c1, C8H11N3O2

Vibrational wavenumbers, cm⁻¹: 33, 48, 63, 74, 103, 144, 195, 210, 230, 258, 307, 343, 352, 403, 458, 460, 547, 558, 595, 616, 626, 656, 690, 768, 784, 798, 893, 903, 954, 963, 998, 1012, 1044, 1057, 1065, 1136, 1180, 1226, 1276, 1345, 1361, 1390, 1407, 1420, 1432, 1443, 1479, 1494, 1498, 1509, 1564, 1599, 1658, 1728, 1754, 3034, 3054, 3094, 3131, 3137, 3159, 3235, 3238, 3376, 3659, 3846
Zero-point energy: 120.2 kcal/mol
Entropy at 298.15 K (vibrations below 60 cm^-1 counted as 60): 483.5 J/(mol K)
Rotational constants (GHz): 1.255, 0.504, 0.361